Calculated proton affinities (isolated molecules, 298.15 K, machine-learned potential, ±2 kJ/mol):

**N#Cc1ccc(CN=C=O)cc1**

ion formed,atom,proton affinity (kJ/mol)
[NH+]#Cc1ccc(CN=C=O)cc1,N,803.0
N#Cc1ccc(C[NH+]=C=O)cc1,N,774.7
N#Cc1ccc(CN=C=[OH+])cc1,O,716.0

**COC(=O)C1CCCC(Cc2ccccc2)N1**

ion formed,atom,proton affinity (kJ/mol)
COC(=O)C1CCCC(Cc2ccccc2)[NH2+]1,N,981.3

**CS(=O)(=O)c1ccc(CN)[nH]1**

ion formed,atom,proton affinity (kJ/mol)
CS(=O)(=O)c1ccc(C[NH3+])[nH]1,N,888.1
CS(=O)(=[OH+])c1ccc(CN)[nH]1,O,848.8

**N#CC1CC(C(=O)O)CCC1=O**

ion formed,atom,proton affinity (kJ/mol)
[NH+]#CC1CC(C(=O)O)CCC1=O,N,799.3
N#CC1CC(C(=O)O)CCC1=[OH+],O,787.9
N#CC1CC(C(O)=[OH+])CCC1=O,O,769.3
N#CC1CC(C(=O)[OH2+])CCC1=O,O,726.1